**Enthalpies of isomers (calculated, isolated molecules, 298.15 K, from a machine-learned potential, ±0.3 kcal/mol)**

C14H24N6O

isomer: ΔH relative to the lowest isomer listed (kcal/mol)
- C=CCN(CC(C)C)[C@@H]1NCc2nn(C(N)=O)cc2[C@@H]1N: 0.0
- C=CCN(CC(C)C)[C@@H]1NCc2nn(C(N)=O)cc2[C@H]1N: 0.0

C10H14N6O3S2

- O=C(N[C@@H]1CCCOC1)N[C@]1(C(=O)Nc2nnsn2)CS1: 0.9
- O=C(N[C@@H]1CCCOC1)N[C@@]1(C(=O)Nc2nnsn2)CS1: 0.0

C5H7NO3S

- CS(=O)(=O)c1ccc(O)[nH]1: 2.2
- CS(=O)(=O)c1ccc(N)o1: 11.5
- CS[C@@H](O)C(=O)OCC#N: 0.0
- CSCOC(=O)[C@@H](O)C#N: 0.6
- CS(=O)(=O)c1cocc1N: 11.7

C10H10O

- CC#C/C=C/C=C/C=C/C=O: 48.3
- O/C=C/C=C/c1ccccc1: 0.0

C4H9BO5

- O=C(O)[C@@H](CCO)B(O)O: 0.0
- CC(=O)O[C@@H](CO)B(O)O: 10.0
- CC(=O)C(O)(O)CB(O)O: 5.0
- COCOC(=O)CB(O)O: 12.8

C4H8ClNO

- CN(C)CC(=O)Cl: 4.0
- N=C(CCl)CCO: 5.5
- NCCC(=O)CCl: 0.0

C10H15N6O4PS3

- CO[C@@]1(C#C[P@](C)CS(=O)(=O)Nc2nnn[nH]2)CS[C@H](C(N)=O)S1: 2.0
- CO[C@@]1(C#C[P@@](C)CS(=O)(=O)Nc2nnn[nH]2)CS[C@H](C(N)=O)S1: 0.0
- CO[C@@]1(C#C[P@@](C)CS(=O)(=O)Nc2nnn[nH]2)CS[C@@H](C(N)=O)S1: 2.5
- CO[C@@]1(C#C[P@](C)CS(=O)(=O)Nc2nnn[nH]2)CS[C@@H](C(N)=O)S1: 3.9

C11H12N4O2S2

- CS[C@@H]1CC[C@](O)(NC(=O)c2ccnnc2C#N)S1: 0.0
- CS[C@@H]1CC[C@@](O)(NC(=O)c2ccnnc2C#N)S1: 0.1